**Bond strengths, calculated (gas phase, 298.15 K, from a machine-learned potential, ±0.5 kcal/mol)**

**ON=Cc1ccc(Cl)cc1**

bond: radicals formed; bond dissociation enthalpy (kcal/mol)
C-H: ON=Cc1c[c]c(Cl)cc1 + hydrogen atom, [H]; 114.5
C-H: ON=Cc1[c]cc(Cl)cc1 + hydrogen atom, [H]; 113.4
C-C: [CH]=NO + Clc1cc[c]cc1; 112.7
C-H: ON=[C]c1ccc(Cl)cc1 + hydrogen atom, [H]; 104.0
C-Cl: ON=Cc1cc[c]cc1 + chlorine atom, [Cl]; 97.1
O-H: [O]N=Cc1ccc(Cl)cc1 + hydrogen atom, [H]; 83.3
N-O: hydroxyl radical, [OH] + [N]=Cc1ccc(Cl)cc1; 63.1

**COC(=O)C=C(C)C(F)F**

C-H: COC(=O)[C]=C(C)C(F)F + hydrogen atom, [H]; 111.9
C-C: CO[C]=O + [CH]=C(C)C(F)F; 105.0
C-C: COC(=O)C=[C]C(F)F + methyl radical, [CH3]; 104.1
C-F: COC(=O)C=C(C)[CH]F + fluorine atom, [F]; 102.7
C-C: C[C]=CC(=O)OC + F[CH]F; 100.9
C-O: methoxy radical, C[O] + CC(=C[C]=O)C(F)F; 99.4
C-H: [CH2]OC(=O)C=C(C)C(F)F + hydrogen atom, [H]; 99.4
C-O: methyl radical, [CH3] + CC(=CC([O])=O)C(F)F; 88.4
C-H: COC(=O)C=C(C)[C](F)F + hydrogen atom, [H]; 88.4
C-H: [CH2]C(=CC(=O)OC)C(F)F + hydrogen atom, [H]; 87.7

**C=CC(C=O)c1ccc([N+](=O)[O-])cc1**

C-H: C=CC(C=O)c1c[c]c([N+](=O)[O-])cc1 + hydrogen atom, [H]; 115.7
C-H: C=CC(C=O)c1[c]cc([N+](=O)[O-])cc1 + hydrogen atom, [H]; 113.6
C-H: [CH]=CC(C=O)c1ccc([N+](=O)[O-])cc1 + hydrogen atom, [H]; 111.6
C-H: C=[C]C(C=O)c1ccc([N+](=O)[O-])cc1 + hydrogen atom, [H]; 108.3
C-H: C=CC([C]=O)c1ccc([N+](=O)[O-])cc1 + hydrogen atom, [H]; 89.5
C-C: vinyl radical, [CH]=C + O=C[CH]c1ccc([N+](=O)[O-])cc1; 82.0
C-C: C=C[CH]C=O + O=[N+]([O-])c1cc[c]cc1; 81.6
C-H: C=C[C](C=O)c1ccc([N+](=O)[O-])cc1 + hydrogen atom, [H]; 75.6
C-N: C=CC(C=O)c1cc[c]cc1 + O=[N+][O-]; 73.2
C-C: C=C[CH]c1ccc([N+](=O)[O-])cc1 + formyl radical, [CH]=O; 58.7

**CC(=O)CC(CO)CC=O**

O-H: CC(=O)CC(C[O])CC=O + hydrogen atom, [H]; 104.2
C-H: [CH2]C(=O)CC(CO)CC=O + hydrogen atom, [H]; 96.0
C-O: [CH2]C(CC=O)CC(C)=O + hydroxyl radical, [OH]; 95.5
C-H: CC(=O)CC([CH]O)CC=O + hydrogen atom, [H]; 94.1
C-H: CC(=O)C[C](CO)CC=O + hydrogen atom, [H]; 94.0
C-H: CC(=O)[CH]C(CO)CC=O + hydrogen atom, [H]; 91.6
C-H: CC(=O)CC([CH]C=O)CO + hydrogen atom, [H]; 89.4
C-H: CC(=O)CC(CO)C[C]=O + hydrogen atom, [H]; 89.1
C-C: CC(=O)C[CH]CC=O + [CH2]O; 85.7
C-C: methyl radical, [CH3] + O=[C]CC(CO)CC=O; 84.8
C-C: acetyl radical, C[C]=O + [CH2]C(CO)CC=O; 84.0
C-C: [CH2]C(CO)CC(C)=O + formyl radical, [CH]=O; 83.3
C-C: [CH2]C(C)=O + O=CC[CH]CO; 82.5
C-C: CC(=O)C[CH]CO + [CH2]C=O; 80.9

**C=Cc1cnccc1OC**

C-C: vinyl radical, [CH]=C + COc1[c]cncc1; 115.6
C-H: C=Cc1cnc[c]c1OC + hydrogen atom, [H]; 112.9
C-H: [CH]=Cc1cnccc1OC + hydrogen atom, [H]; 111.0
C-H: C=Cc1cn[c]cc1OC + hydrogen atom, [H]; 107.3
C-H: C=Cc1[c]nccc1OC + hydrogen atom, [H]; 106.6
C-H: C=[C]c1cnccc1OC + hydrogen atom, [H]; 103.1
C-O: C=Cc1[c]ccnc1 + methoxy radical, C[O]; 101.8
C-H: [CH2]Oc1ccncc1C=C + hydrogen atom, [H]; 98.5
C-O: C=Cc1cnccc1[O] + methyl radical, [CH3]; 67.3

**CC(=O)NC1CC(=O)N(N)C1**

N-H: CC(=O)[N]C1CC(=O)N(N)C1 + hydrogen atom, [H]; 107.6
C-H: [CH2]C(=O)NC1CC(=O)N(N)C1 + hydrogen atom, [H]; 98.5
C-N: acetyl radical, C[C]=O + [NH]C1CC(=O)N(N)C1; 96.7
C-H: CC(=O)NC1[CH]C(=O)N(N)C1 + hydrogen atom, [H]; 96.0
C-N: CC([NH])=O + NN1C[CH]CC1=O; 94.5
C-H: CC(=O)N[C]1CC(=O)N(N)C1 + hydrogen atom, [H]; 93.7
C-H: CC(=O)NC1[CH]N(N)C(=O)C1 + hydrogen atom, [H]; 93.4
C-C: methyl radical, [CH3] + NN1CC(N[C]=O)CC1=O; 88.9
N-H: CC(=O)NC1CC(=O)N([NH])C1 + hydrogen atom, [H]; 83.4
N-N: CC(=O)NC1C[N]C(=O)C1 + amino radical, [NH2]; 76.2